**Torsional profiles of Clc1ccc([C@@H]2COCO2)cc1, calculated (isolated molecules, the rest relaxed at each angle, atoms numbered as in the SMILES, hydrogens last, ±0.004 eV)**

C4-C5-C6-C7 angle (degrees)  energy (eV)
-165                         0.051
-150                         0.047
-135                         0.016
-120                         0.004
-105                         0.000
-90                          0.003
-75                          0.012
-60                          0.027
-45                          0.062
-30                          0.081
-15                          0.088
0                            0.075
15                           0.054
30                           0.046
45                           0.017
60                           0.003
75                           0.000
90                           0.004
105                          0.013
120                          0.026
135                          0.058
150                          0.078
165                          0.088
180                          0.072